A distorted molecule, calculated positions (Å) and forces (kJ/mol/Å, ±0.9). Atoms in the order of the SMILES, hydrogens last

C#C[C@@H](COC(C)=O)OC(C)=O

Energy above the relaxed shape: 19.5 kJ/mol

C1: at (0.380, 0.389, 3.945); force (16.7, 6.3, 5.8)
C2: at (0.320, 0.379, 2.749); force (-9.9, -26.8, -12.2)
C3: at (0.241, 0.268, 1.315); force (-92.7, -108.5, -68.2)
C4: at (1.074, -0.898, 0.784); force (25.6, -86.7, 38.1)
O5: at (1.001, -1.028, -0.647); force (20.5, 30.8, 46.1)
C6: at (1.761, -0.131, -1.340); force (-29.2, 31.2, 131.0)
C7: at (1.453, -0.189, -2.772); force (165.2, -76.6, -126.6)
O8: at (2.503, 0.641, -0.786); force (-3.5, -23.9, -26.4)
O9: at (-1.159, -0.045, 0.960); force (67.6, 71.1, 5.6)
C10: at (-1.591, 0.546, -0.175); force (49.7, 14.1, -60.2)
C11: at (-3.003, 0.152, -0.447); force (-93.7, 21.5, 82.4)
O12: at (-0.911, 1.263, -0.882); force (-46.4, -39.4, 58.2)
H13: at (0.505, 0.437, 4.984); force (-3.0, 2.4, 57.3)
H14: at (0.531, 1.192, 0.854); force (8.0, 35.9, -39.6)
H15: at (0.698, -1.884, 1.163); force (18.5, 104.7, -18.6)
H16: at (2.103, -0.750, 1.137); force (-15.4, -10.9, -33.2)
H17: at (2.287, 0.318, -3.312); force (-78.1, -35.2, 29.1)
H18: at (0.531, 0.315, -2.950); force (-63.5, 28.3, -12.8)
H19: at (1.393, -1.249, -3.107); force (-11.0, 77.5, 18.5)
H20: at (-3.373, 0.613, -1.358); force (13.2, 1.2, 9.0)
H21: at (-3.632, 0.483, 0.429); force (54.8, -37.8, -89.5)
H22: at (-3.088, -0.937, -0.519); force (6.8, 20.7, 6.3)